Electron affinities of radicals, computed (isolated molecules, 298.15 K, machine-learned potential, ±0.5 kcal/mol):

radical	anion	electron affinity (kcal/mol)
[O]C=Cc1ccccc1	[O-]C=Cc1ccccc1	49.3
[O]B(O)c1cocc1F	[O-]B(O)c1cocc1F	79.0